Vibrations of CC(=O)/C=C(\Cl)n1c(S)nnc1Cl, C6H5Cl2N3OS (computed, gas phase, harmonic):

Vibrational wavenumbers, cm⁻¹: 22, 31, 66, 75, 115, 158, 187, 197, 215, 231, 270, 313, 348, 381, 429, 452, 539, 548, 572, 647, 661, 684, 708, 812, 888, 893, 938, 990, 1036, 1045, 1050, 1244, 1281, 1297, 1344, 1403, 1412, 1470, 1481, 1485, 1509, 1666, 1732, 2711, 3055, 3129, 3169, 3184
Zero-point energy: 68.7 kcal/mol
Entropy at 298.15 K (vibrations below 60 cm^-1 counted as 60): 489.2 J/(mol K)
Rotational constants (GHz): 0.686, 0.440, 0.326